Relaxed molecules, calculated positions (bohr). Atoms in the order of the SMILES, hydrogens last

# Nc1ccc(C(=O)C(=O)c2ccc(N)cc2)cc1

Angles: N1–C2–C3 120°, N1–C2–C18 121°, C3–C2–C18 119°, C2–C3–C4 120°, C3–C4–C5 121°, C4–C5–C6 119°, C4–C5–C17 119°, C6–C5–C17 123°, C5–C6–O7 123°, C5–C6–C8 119°, O7–C6–C8 118°, C6–C8–O9 118°, C6–C8–C10 119°, O9–C8–C10 123°, C8–C10–C11 123°, C8–C10–C16 118°, C11–C10–C16 119°, C10–C11–C12 121°, C11–C12–C13 120°, C12–C13–N14 121°, C12–C13–C15 119°, N14–C13–C15 120°, C13–C15–C16 120°, C10–C16–C15 121°, C5–C17–C18 121°, C2–C18–C17 120°

atom  x (bohr)  y (bohr)  z (bohr)
N1    -10.215   1.903     -2.862
C2    -7.812    0.897     -2.626
C3    -7.484    -1.666    -2.040
C4    -5.091    -2.644    -1.711
C5    -2.954    -1.106    -1.957
C6    -0.447    -2.234    -1.531
O7    -0.135    -4.447    -0.976
C8    1.899     -0.581    -1.891
O9    2.224     0.401     -3.950
C10   3.691     -0.325    0.222
C11   3.267     -1.417    2.588
C12   4.975     -1.069    4.539
C13   7.158     0.370     4.166
N14   8.824     0.795     6.138
C15   7.584     1.470     1.794
C16   5.873     1.122     -0.143
C17   -3.283    1.449     -2.536
C18   -5.682    2.442     -2.863
H19   -11.585   0.662     -3.299
H20   -10.337   3.516     -3.857
H21   -9.127    -2.869    -1.842
H22   -4.822    -4.619    -1.261
H23   1.610     -2.567    2.903
H24   4.631     -1.922    6.365
H25   10.595    1.263     5.632
H26   8.775     -0.483    7.543
H27   9.264     2.600     1.497
H28   6.188     1.964     -1.977
H29   -1.659    2.665     -2.763
H30   -5.918    4.423     -3.308

# O=CCF

Angles: O1–C2–C3 122°, C2–C3–F4 110°

atom  x (bohr)  y (bohr)  z (bohr)
O1    0.186     -0.117    3.483
C2    0.346     -0.891    1.351
C3    -0.277    0.737     -0.905
F4    0.073     -0.631    -3.097
H5    0.953     -2.834    0.905
H6    0.956     2.385     -0.936
H7    -2.239    1.348     -0.800